Computed vibrations (gas phase, harmonic)

CC(=O)N[C@H]1COCO1, C5H9NO3

Vibrational wavenumbers, cm⁻¹: 35, 63, 73, 104, 180, 277, 330, 361, 406, 487, 619, 636, 741, 796, 911, 938, 991, 1008, 1019, 1048, 1062, 1090, 1128, 1182, 1193, 1227, 1260, 1286, 1323, 1361, 1402, 1417, 1429, 1480, 1489, 1509, 1538, 1555, 1734, 2999, 3031, 3060, 3096, 3137, 3145, 3150, 3176, 3665
Zero-point energy: 389.7 kJ/mol
Entropy at 298.15 K (vibrations below 60 cm^-1 counted as 60): 401.9 J/(mol K)
Rotational constants (GHz): 3.963, 0.970, 0.904

FC/C=C/C=C/[C@H]1CO1, C7H9FO

Vibrational wavenumbers, cm⁻¹: 43, 76, 97, 114, 193, 230, 284, 302, 435, 462, 514, 562, 802, 838, 863, 883, 959, 964, 985, 1015, 1034, 1096, 1126, 1140, 1162, 1175, 1208, 1240, 1270, 1278, 1318, 1328, 1334, 1406, 1442, 1516, 1528, 1680, 1719, 3055, 3109, 3110, 3141, 3144, 3151, 3160, 3165, 3205
Zero-point energy: 382.0 kJ/mol
Entropy at 298.15 K (vibrations below 60 cm^-1 counted as 60): 404.9 J/(mol K)
Rotational constants (GHz): 9.207, 0.422, 0.419

FC/C=C\C=C/[C@H]1CO1, C7H9FO

Vibrational wavenumbers, cm⁻¹: 31, 51, 61, 123, 212, 235, 302, 339, 441, 511, 559, 688, 750, 811, 845, 849, 947, 973, 988, 1006, 1012, 1050, 1087, 1110, 1159, 1167, 1191, 1258, 1272, 1284, 1299, 1357, 1397, 1432, 1489, 1516, 1527, 1658, 1708, 3060, 3109, 3126, 3160, 3168, 3173, 3187, 3194, 3206
Zero-point energy: 383.2 kJ/mol
Entropy at 298.15 K (vibrations below 60 cm^-1 counted as 60): 406.5 J/(mol K)
Rotational constants (GHz): 7.030, 0.498, 0.491

FC/C=C\C=C\[C@H]1CO1, C7H9FO

Vibrational wavenumbers, cm⁻¹: 32, 50, 104, 123, 172, 235, 290, 387, 424, 444, 542, 627, 766, 829, 865, 873, 959, 967, 986, 1016, 1027, 1055, 1096, 1137, 1161, 1170, 1205, 1250, 1270, 1278, 1292, 1334, 1390, 1416, 1467, 1520, 1528, 1668, 1713, 3065, 3110, 3127, 3141, 3154, 3158, 3172, 3182, 3206
Zero-point energy: 382.7 kJ/mol
Entropy at 298.15 K (vibrations below 60 cm^-1 counted as 60): 405.3 J/(mol K)
Rotational constants (GHz): 5.643, 0.494, 0.477

CCc1cccc(C(=O)OC)c1CN, C11H15NO2

Vibrational wavenumbers, cm⁻¹: 47, 67, 99, 112, 124, 147, 152, 167, 216, 234, 273, 293, 316, 325, 361, 390, 440, 461, 525, 578, 599, 630, 750, 775, 781, 798, 825, 839, 865, 890, 938, 986, 997, 1005, 1048, 1063, 1079, 1090, 1122, 1162, 1183, 1186, 1204, 1222, 1240, 1262, 1294, 1310, 1328, 1348, 1363, 1412, 1428, 1477, 1495, 1496, 1501, 1504, 1504, 1508, 1517, 1538, 1634, 1639, 1663, 1765, 3036, 3039, 3053, 3066, 3094, 3099, 3116, 3120, 3148, 3168, 3180, 3196, 3219, 3491, 3574
Zero-point energy: 647.1 kJ/mol
Entropy at 298.15 K (vibrations below 60 cm^-1 counted as 60): 492.7 J/(mol K)
Rotational constants (GHz): 1.140, 0.476, 0.369

CC(O)(O)c1ccc(C(F)(F)F)cc1, C9H9F3O2

Vibrational wavenumbers, cm⁻¹: 4, 41, 63, 140, 163, 230, 239, 263, 292, 322, 363, 390, 404, 414, 420, 460, 500, 522, 566, 587, 619, 631, 643, 730, 763, 798, 862, 865, 928, 966, 986, 1001, 1038, 1060, 1091, 1120, 1133, 1177, 1187, 1199, 1206, 1213, 1332, 1339, 1349, 1358, 1409, 1428, 1442, 1490, 1502, 1560, 1630, 1670, 3049, 3134, 3153, 3196, 3206, 3213, 3226, 3807, 3824
Zero-point energy: 448.1 kJ/mol
Entropy at 298.15 K (vibrations below 60 cm^-1 counted as 60): 467.5 J/(mol K)
Rotational constants (GHz): 1.848, 0.316, 0.300